## Interaction energies of C[C@@H](N)CF and ammonia (N), N···H (calculated, gas phase, molecules kept rigid in the shapes that they have in contact, zero with the same shapes far apart, from a machine-learned potential, ±0.4 kJ/mol)

distance (Å): energy (kJ/mol)
- 1.87: -9.9
- 2.07: -18.3
- 2.27: -20.2
- 2.47: -19.1
- 2.67: -16.8
- 2.97: -13.0
- 3.27: -9.7
- 3.77: -5.8
- 4.27: -3.5
- 5.27: -1.4
- 6.27: -0.7
- 8.27: -0.2